Torsional profiles of Clc1ccc([C@@H]2CCN2)cc1 (calculated, gas phase, the rest relaxed at each angle, atoms numbered as in the SMILES, hydrogens last, from a machine-learned potential, ±0.4 kJ/mol):

C4-C5-C6-C7 angle (degrees)  energy (kJ/mol)
0                            11
30                           8
60                           1
90                           0
120                          4
150                          8
180                          11
210                          7
240                          1
270                          0
300                          4
330                          8